Electron affinities of radicals (calculated, gas phase, 298.15 K, ±0.02 eV)

radical: anion | electron affinity (eV)
COC(=O)[C]1CCCC1[N+](=O)[O-]: COC(=O)[C-]1CCCC1[N+](=O)[O-] | 2.206
COC1CCC[C]1C#N: COC1CCC[C-]1C#N | 1.636
COC1CCC[C]1C(=O)N=[N+]=[N-]: COC1CCC[C-]1C(=O)N=[N+]=[N-] | 2.230
COC1CCC[C]1C(=O)O: COC1CCC[C-]1C(=O)O | 1.849
COC1CCCC1C([O])=O: COC1CCCC1C(=O)[O-] | 3.524
COC1CCC[C]1C(N)=O: COC1CCC[C-]1C(N)=O | 1.625
COC1CCCC1C([NH])=O: COC1CCCC1C([NH-])=O | 3.025